**Reaction energies, computed (isolated molecules, 298.15 K, ±0.04 eV)**

reaction	heat of reaction (eV)	Gibbs energy of reaction (eV)
N#Cc1ccc(C(N)(C#N)Cc2ccco2)cc1 + O = N#CC(N)(Cc1ccco1)c1ccc(C(N)=O)cc1	-0.764	-0.266